**Proton affinities of OCc1coc(Cc2ccccc2)n1 (calculated, gas phase, 298.15 K, from a machine-learned potential, ±0.03 eV)**

ion formed: atom, proton affinity (eV)
OCc1coc(Cc2ccccc2)[nH+]1: N, 9.778